Calculated tautomers (gas phase, 298.15 K, ±0.4 to 1 kcal/mol):

tautomer A,tautomer B,ΔH (A to B) (kcal/mol),ΔG (A to B) (kcal/mol)
O=C(O)c1cccc(NC(O)=CC2CC2)c1,O=C(CC1CC1)Nc1cccc(C(=O)O)c1,-22.4,-22.5
O=C(O)c1cccc(N=C(O)CC2CC2)c1,O=C(CC1CC1)Nc1cccc(C(=O)O)c1,-11.5,-11.4
COCC(=C(O)NCS)N(C)C,COCC(C(=O)NCS)N(C)C,-21.3,-20.8
COCC(C(O)=NCS)N(C)C,COCC(C(=O)NCS)N(C)C,-15.8,-16.1
C=C(O)CN(C)c1nc(COC=NC2CCCC2)c(Cl)cc1NC,CNc1cc(Cl)c(COC=NC2CCCC2)nc1N(C)CC(C)=O,-7.9,-9.2
CNc1cc(Cl)c(COC=NC2CCCC2)nc1N(C)C=C(C)O,CNc1cc(Cl)c(COC=NC2CCCC2)nc1N(C)CC(C)=O,-8.8,-9.2
Cc1cccc(C(O)=NCCN)c1,Cc1cccc(C(=O)NCCN)c1,-10.7,-11.6
OC(=Nc1ccncc1)C(=C(O)C1CCCC1)c1ccccc1,O=C(Nc1ccncc1)C(C(=O)C1CCCC1)c1ccccc1,-11.8,-11.6
O=C(Nc1ccncc1)C(=C(O)C1CCCC1)c1ccccc1,O=C(Nc1ccncc1)C(C(=O)C1CCCC1)c1ccccc1,2.3,1.9
O=C(C(=C(O)N=c1cc[nH]cc1)c1ccccc1)C1CCCC1,O=C(Nc1ccncc1)C(C(=O)C1CCCC1)c1ccccc1,-18.3,-18.9
C=C(O)NC1CCC(C)CC1SC,CSC1CC(C)CCC1NC(C)=O,-26.6,-27.3
CSC1CC(C)CCC1N=C(C)O,CSC1CC(C)CCC1NC(C)=O,-15.8,-16.0
CN(CN)C(O)=CCN,CN(CN)C(=O)CCN,-19.1,-20.1
CN(C)C1C=C(S)C(O)O1,CN(C)C1CC(S)C(=O)O1,-21.3,-21.1
CN(C)C1CC(S)=C(O)O1,CN(C)C1CC(S)C(=O)O1,-18.1,-18.5
CN(C)C1CC(=S)C(O)O1,CN(C)C1CC(S)C(=O)O1,-23.6,-24.6